## Conformers of O=C(O)[C@@H]1CCNO1 (computed, isolated molecules, atoms numbered as in the SMILES, hydrogens last, from a machine-learned potential, ±0.004 eV)

conformer: shape | ΔE (eV)
1: O1-C2-O3-H9 -180°; O1-C2-C4-C5 -48°; hydrogen bond O3-H···O8 1.95 Å | 0.000
2: O1-C2-O3-H9 176°; O1-C2-C4-C5 -96°; hydrogen bond O3-H···O8 2.25 Å | 0.000
3: O1-C2-O3-H9 -180°; O1-C2-C4-C5 -66°; hydrogen bond O3-H···O8 1.90 Å | 0.099
4: O1-C2-O3-H9 -1°; O1-C2-C4-C5 86° | 0.154